**Reaction enthalpies from bond strengths (computed, isolated molecules, 298.15 K, bond dissociation enthalpies in kJ/mol, machine-learned potential, ±2 kJ/mol)**

CSCCc1ccccc1 + hydrogen bromide (Br) -> BrCc1ccccc1 + dimethyl sulfide (CSC); broken C-C in CSCCc1ccccc1 293, Br-H in hydrogen bromide (Br) 365; formed C-Br in BrCc1ccccc1 245, C-H in dimethyl sulfide (CSC) 391; ΔH 658 - 636 = 22 kJ/mol